# Computed enthalpies of homolysis of CC(=O)Nc1c(C(C)C)sc(O)c1S(=O)(=O)Nc1cnc(O)cn1 (gas phase, 298.15 K, ±0.8 kcal/mol)

{"bond": "C-O", "radicals_formed": "CC(=O)Nc1c(S(=O)(=O)Nc2cnc(O)cn2)[c]sc1C(C)C + [OH]", "enthalpy_of_homolysis_kcal_per_mol": 118.6}
{"bond": "C-N", "radicals_formed": "CC([NH])=O + CC(C)c1[c]c(S(=O)(=O)Nc2cnc(O)cn2)c(O)s1", "enthalpy_of_homolysis_kcal_per_mol": 114.8}
{"bond": "C-O", "radicals_formed": "CC(=O)Nc1c(C(C)C)sc(O)c1S(=O)(=O)Nc1cn[c]cn1 + [OH]", "enthalpy_of_homolysis_kcal_per_mol": 114.7}
{"bond": "C-H", "radicals_formed": "CC(=O)Nc1c(C(C)C)sc(O)c1S(=O)(=O)Nc1cnc(O)[c]n1 + [H]", "enthalpy_of_homolysis_kcal_per_mol": 109.9}
{"bond": "C-H", "radicals_formed": "CC(=O)Nc1c(C(C)C)sc(O)c1S(=O)(=O)Nc1[c]nc(O)cn1 + [H]", "enthalpy_of_homolysis_kcal_per_mol": 109.3}
{"bond": "C-C", "radicals_formed": "CC(=O)Nc1[c]sc(O)c1S(=O)(=O)Nc1cnc(O)cn1 + C[CH]C", "enthalpy_of_homolysis_kcal_per_mol": 106.6}
{"bond": "C-N", "radicals_formed": "CC(=O)Nc1c(C(C)C)sc(O)c1S([NH])(=O)=O + Oc1cn[c]cn1", "enthalpy_of_homolysis_kcal_per_mol": 104.8}
{"bond": "C-H", "radicals_formed": "[CH2]C(C)c1sc(O)c(S(=O)(=O)Nc2cnc(O)cn2)c1NC(C)=O + [H]", "enthalpy_of_homolysis_kcal_per_mol": 101.8}
{"bond": "C-S", "radicals_formed": "CC(=O)Nc1[c]c(O)sc1C(C)C + O=[S](=O)Nc1cnc(O)cn1", "enthalpy_of_homolysis_kcal_per_mol": 99.5}
{"bond": "C-H", "radicals_formed": "[CH2]C(=O)Nc1c(C(C)C)sc(O)c1S(=O)(=O)Nc1cnc(O)cn1 + [H]", "enthalpy_of_homolysis_kcal_per_mol": 98.4}
{"bond": "N-H", "radicals_formed": "CC(=O)Nc1c(C(C)C)sc(O)c1S(=O)(=O)[N]c1cnc(O)cn1 + [H]", "enthalpy_of_homolysis_kcal_per_mol": 94.1}
{"bond": "O-H", "radicals_formed": "CC(=O)Nc1c(C(C)C)sc(O)c1S(=O)(=O)Nc1cnc([O])cn1 + [H]", "enthalpy_of_homolysis_kcal_per_mol": 91.9}
{"bond": "N-H", "radicals_formed": "CC(=O)[N]c1c(C(C)C)sc(O)c1S(=O)(=O)Nc1cnc(O)cn1 + [H]", "enthalpy_of_homolysis_kcal_per_mol": 90.7}
{"bond": "C-C", "radicals_formed": "[CH3] + CC(C)c1sc(O)c(S(=O)(=O)Nc2cnc(O)cn2)c1N[C]=O", "enthalpy_of_homolysis_kcal_per_mol": 89.8}
{"bond": "C-H", "radicals_formed": "C[C](C)c1sc(O)c(S(=O)(=O)Nc2cnc(O)cn2)c1NC(C)=O + [H]", "enthalpy_of_homolysis_kcal_per_mol": 86.4}
{"bond": "C-N", "radicals_formed": "C[C]=O + CC(C)c1sc(O)c(S(=O)(=O)Nc2cnc(O)cn2)c1[NH]", "enthalpy_of_homolysis_kcal_per_mol": 80.2}
{"bond": "O-H", "radicals_formed": "CC(=O)Nc1c(C(C)C)sc([O])c1S(=O)(=O)Nc1cnc(O)cn1 + [H]", "enthalpy_of_homolysis_kcal_per_mol": 78.2}
{"bond": "C-C", "radicals_formed": "C[CH]c1sc(O)c(S(=O)(=O)Nc2cnc(O)cn2)c1NC(C)=O + [CH3]", "enthalpy_of_homolysis_kcal_per_mol": 75.3}
{"bond": "N-S", "radicals_formed": "CC(=O)Nc1c(C(C)C)sc(O)c1[S](=O)=O + [NH]c1cnc(O)cn1", "enthalpy_of_homolysis_kcal_per_mol": 63.5}